## Calculated torsional profiles of c1ncc([C@@H]2CO2)[nH]1 (isolated molecules, the rest relaxed at each angle, atoms numbered as in the SMILES, hydrogens last, ±0.1 kcal/mol)

C3-C4-C5-C6 angle (degrees),relative energy (kcal/mol)
-165,1.2
-150,0.4
-135,0.0
-120,0.0
-105,0.5
-90,1.3
-75,1.7
-60,1.8
-45,1.6
-30,1.6
-15,1.8
0,2.2
15,2.6
30,2.8
45,2.7
60,2.6
75,2.7
90,3.1
105,3.5
120,3.9
135,3.8
150,3.4
165,2.7
180,2.0